Reaction energies, computed (isolated molecules, 298.15 K, ±4 kJ/mol)

{"reaction": "ON=Cc1nc(S)cc(Cc2ccccc2)n1 + water (O) ⇌ O=Cc1nc(S)cc(Cc2ccccc2)n1 + hydroxylamine (NO)", "type": "reverse of the oxime formation", "reaction_enthalpy_kj_per_mol": 62, "delta_g_kj_per_mol": 56, "log10_k": -9.8}
{"reaction": "CP(C)c1nnc(NO)c(Cl)c1C(F)(F)F + hydrogen chloride (Cl) ⇌ CP(C)c1nnc(NO)cc1C(F)(F)F + chlorine (ClCl)", "type": "reverse of the chlorination of the aromatic ring", "reaction_enthalpy_kj_per_mol": 92, "delta_g_kj_per_mol": 86, "log10_k": -15.2}
{"reaction": "methyl acetate (COC(C)=O) + OCCc1ccc(F)cc1 ⇌ COC(=O)C(O)Cc1ccc(F)cc1 + methane (C)", "type": "reverse of the exchange of groups with methane", "reaction_enthalpy_kj_per_mol": -25, "delta_g_kj_per_mol": -10, "log10_k": 1.7}
{"reaction": "CC(=O)CC(O)(Cl)C(=O)CO + hydrogen chloride (Cl) ⇌ CC(=O)CC(O)C(=O)CO + chlorine (ClCl)", "type": "reverse of the chlorination of a saturated carbon", "reaction_enthalpy_kj_per_mol": 133, "delta_g_kj_per_mol": 130, "log10_k": -22.8}